# Calculated bond dissociation enthalpy by substituent (isolated molecules, 298.15 K, ±2 kJ/mol)

substituent: molecule | product | bond dissociation enthalpy (kJ/mol)
- trifluoromethyl: CN(C)N1CCN(C(F)(F)F)CC1 | CN(C)N1[CH]CN(C(F)(F)F)CC1 + [H] | 390.9
- methoxy: CON1CCN(N(C)C)CC1 | CON1C[CH]N(N(C)C)CC1 + [H] | 389.2
- methoxycarbonyl: COC(=O)N1CCN(N(C)C)CC1 | COC(=O)N1C[CH]N(N(C)C)CC1 + [H] | 390.2
- cyano: CN(C)N1CCN(C#N)CC1 | CN(C)N1[CH]CN(C#N)CC1 + [H] | 390.3
- aminomethyl: CN(C)N1CCN(CN)CC1 | CN(C)N1[CH]CN(CN)CC1 + [H] | 389.9
- hydroxy: CN(C)N1CCN(O)CC1 | CN(C)N1[CH]CN(O)CC1 + [H] | 389.6
- tert-butyl: CN(C)N1CCN(C(C)(C)C)CC1 | CN(C)N1[CH]CN(C(C)(C)C)CC1 + [H] | 389.9
- amino: CN(C)N1CCN(N)CC1 | CN(C)N1[CH]CN(N)CC1 + [H] | 388.9
- nitro: CN(C)N1CCN([N+](=O)[O-])CC1 | CN(C)N1[CH]CN([N+](=O)[O-])CC1 + [H] | 390.1
- acetamido: CC(=O)NN1CCN(N(C)C)CC1 | CC(=O)NN1C[CH]N(N(C)C)CC1 + [H] | 389.7
- dimethylamino: CN(C)N1CCN(N(C)C)CC1 | CN(C)N1[CH]CN(N(C)C)CC1 + [H] | 390.8
- H: CN(C)N1CCNCC1 | CN(C)N1[CH]CNCC1 + [H] | 387.9
- hydroxymethyl: CN(C)N1CCN(CO)CC1 | CN(C)N1[CH]CN(CO)CC1 + [H] | 389.9
- benzyl: CN(C)N1CCN(Cc2ccccc2)CC1 | CN(C)N1[CH]CN(Cc2ccccc2)CC1 + [H] | 389.5
- mercapto: CN(C)N1CCN(S)CC1 | CN(C)N1[CH]CN(S)CC1 + [H] | 389.7
- vinyl: C=CN1CCN(N(C)C)CC1 | C=CN1C[CH]N(N(C)C)CC1 + [H] | 389.7
- methyl: CN1CCN(N(C)C)CC1 | CN1C[CH]N(N(C)C)CC1 + [H] | 389.9
- carbamoyl: CN(C)N1CCN(C(N)=O)CC1 | CN(C)N1[CH]CN(C(N)=O)CC1 + [H] | 388.5
- fluoro: CN(C)N1CCN(F)CC1 | CN(C)N1[CH]CN(F)CC1 + [H] | 389.9
- acetoxy: CC(=O)ON1CCN(N(C)C)CC1 | CC(=O)ON1C[CH]N(N(C)C)CC1 + [H] | 390.5
- methylthio: CSN1CCN(N(C)C)CC1 | CSN1C[CH]N(N(C)C)CC1 + [H] | 391.5
- acetyl: CC(=O)N1CCN(N(C)C)CC1 | CC(=O)N1C[CH]N(N(C)C)CC1 + [H] | 388.5
- phenyl: CN(C)N1CCN(c2ccccc2)CC1 | CN(C)N1[CH]CN(c2ccccc2)CC1 + [H] | 390.5
- methylsulfonyl: CN(C)N1CCN(S(C)(=O)=O)CC1 | CN(C)N1[CH]CN(S(C)(=O)=O)CC1 + [H] | 396.8
- isopropyl: CC(C)N1CCN(N(C)C)CC1 | CC(C)N1C[CH]N(N(C)C)CC1 + [H] | 365.4
- cyclopropyl: CN(C)N1CCN(C2CC2)CC1 | CN(C)N1[CH]CN(C2CC2)CC1 + [H] | 396.7
- carboxy: CN(C)N1CCN(C(=O)O)CC1 | CN(C)N1[CH]CN(C(=O)O)CC1 + [H] | 400.7
- ethyl: CCN1CCN(N(C)C)CC1 | CCN1C[CH]N(N(C)C)CC1 + [H] | 389.8
- ethynyl: C#CN1CCN(N(C)C)CC1 | C#CN1C[CH]N(N(C)C)CC1 + [H] | 390.5
- formyl: CN(C)N1CCN(C=O)CC1 | CN(C)N1[CH]CN(C=O)CC1 + [H] | 390.2
- chloro: CN(C)N1CCN(Cl)CC1 | CN(C)N1[CH]CN(Cl)CC1 + [H] | 389.2
- bromo: CN(C)N1CCN(Br)CC1 | CN(C)N1[CH]CN(Br)CC1 + [H] | 389.5